# Enthalpies of isomers of C9H14BrFN2O, calculated (isolated molecules, 298.15 K, machine-learned potential, ±0.2 kcal/mol)

isomer,ΔH relative to the lowest isomer listed (kcal/mol)
NN[C@@]1(C=O)CCCC[C@@H]1/C(F)=C/Br,4.1
NN[C@@]1(C=O)CCCC[C@@H]1/C(F)=C\Br,2.6
NN[C@@]1(C=O)CCCC[C@H]1/C(F)=C\Br,1.3
NN[C@@]1(C=O)CCCC[C@H]1/C(F)=C/Br,0.0